# Conformers, calculated (gas phase, atoms numbered as in the SMILES, hydrogens last, from a machine-learned potential, ±0.4 kJ/mol)

## CC/C(=C\C(C)(C)[C@@H]1C[C@](CCO)(C(C)C)CO1)c1ccccc1

{"conformer": "1", "shape": "C1-C2-C3-C4 106°; C3-C4-C5-C6 -46°; C4-C5-C8-C9 51°; C9-C10-C11-C12 -168°; C10-C11-C12-O13 -58°", "relative_energy_kj_per_mol": 0.00}
{"conformer": "2", "shape": "C1-C2-C3-C4 111°; C3-C4-C5-C6 -58°; C4-C5-C8-C9 -176°; C9-C10-C11-C12 -176°; C10-C11-C12-O13 -57°", "relative_energy_kj_per_mol": 0.77}
{"conformer": "3", "shape": "C1-C2-C3-C4 -133°; C3-C4-C5-C6 -159°; C4-C5-C8-C9 57°; C9-C10-C11-C12 -178°; C10-C11-C12-O13 -173°", "relative_energy_kj_per_mol": 4.82}
{"conformer": "4", "shape": "C1-C2-C3-C4 118°; C3-C4-C5-C6 164°; C4-C5-C8-C9 -174°; C9-C10-C11-C12 177°; C10-C11-C12-O13 -169°", "relative_energy_kj_per_mol": 5.04}
{"conformer": "5", "shape": "C1-C2-C3-C4 119°; C3-C4-C5-C6 166°; C4-C5-C8-C9 -173°; C9-C10-C11-C12 172°; C10-C11-C12-O13 77°", "relative_energy_kj_per_mol": 8.49}

## CC/C(=C/[C@@H]1CC[C@@](OC2CCNCC2)(C(F)(F)F)N1)[C@@H]1CN1

{"conformer": "1", "shape": "C1-C2-C3-C4 1°; C3-C4-C5-C6 -109°; C7-C8-O9-C10 55°; C8-O9-C10-C11 -115°; C7-C8-C16-F17 -67°; O9 on C10 axial", "relative_energy_kj_per_mol": 0.00}
{"conformer": "2", "shape": "C1-C2-C3-C4 2°; C3-C4-C5-C6 -140°; C7-C8-O9-C10 -56°; C8-O9-C10-C11 117°; C7-C8-C16-F17 -59°; O9 on C10 equatorial", "relative_energy_kj_per_mol": 7.30}
{"conformer": "3", "shape": "C1-C2-C3-C4 117°; C3-C4-C5-C6 -118°; C7-C8-O9-C10 -87°; C8-O9-C10-C11 49°; C7-C8-C16-F17 174°; O9 on C10 equatorial", "relative_energy_kj_per_mol": 13.37}
{"conformer": "4", "shape": "C1-C2-C3-C4 93°; C3-C4-C5-C6 11°; C7-C8-O9-C10 -72°; C8-O9-C10-C11 133°; C7-C8-C16-F17 52°; O9 on C10 equatorial", "relative_energy_kj_per_mol": 16.57}
{"conformer": "5", "shape": "C1-C2-C3-C4 115°; C3-C4-C5-C6 -108°; C7-C8-O9-C10 -64°; C8-O9-C10-C11 134°; C7-C8-C16-F17 57°", "relative_energy_kj_per_mol": 19.30}

## CC/C(=C/[C@@H]1CC[C@@](OC2CCNCC2)(C(F)(F)F)N1)[C@H]1CN1

{"conformer": "1", "shape": "C1-C2-C3-C4 2°; C3-C4-C5-C6 -51°; C7-C8-O9-C10 53°; C8-O9-C10-C11 -110°; C7-C8-C16-F17 -68°; O9 on C10 axial", "relative_energy_kj_per_mol": 0.00}
{"conformer": "2", "shape": "C1-C2-C3-C4 111°; C3-C4-C5-C6 -157°; C7-C8-O9-C10 169°; C8-O9-C10-C11 -172°; C7-C8-C16-F17 -72°; O9 on C10 equatorial; hydrogen bond N23-H···N20 2.12 Å", "relative_energy_kj_per_mol": 1.89}
{"conformer": "3", "shape": "C1-C2-C3-C4 -119°; C3-C4-C5-C6 -153°; C7-C8-O9-C10 -64°; C8-O9-C10-C11 -113°; C7-C8-C16-F17 -63°", "relative_energy_kj_per_mol": 6.38}
{"conformer": "4", "shape": "C1-C2-C3-C4 100°; C3-C4-C5-C6 68°; C7-C8-O9-C10 -66°; C8-O9-C10-C11 116°; C7-C8-C16-F17 58°", "relative_energy_kj_per_mol": 9.62}
{"conformer": "5", "shape": "C1-C2-C3-C4 -4°; C3-C4-C5-C6 -50°; C7-C8-O9-C10 -39°; C8-O9-C10-C11 -84°; C7-C8-C16-F17 -61°; O9 on C10 axial", "relative_energy_kj_per_mol": 11.51}

## CC/C(=C\N)c1conn1

{"conformer": "1", "shape": "C1-C2-C3-C4 91°; C3-C4-N5-H17 155°; C2-C3-C6-C7 0°", "relative_energy_kj_per_mol": 0.00}
{"conformer": "2", "shape": "C1-C2-C3-C4 93°; C3-C4-N5-H17 149°; C2-C3-C6-C7 142°", "relative_energy_kj_per_mol": 5.01}
{"conformer": "3", "shape": "C1-C2-C3-C4 87°; C3-C4-N5-H17 -21°; C2-C3-C6-C7 -151°", "relative_energy_kj_per_mol": 6.27}
{"conformer": "4", "shape": "C1-C2-C3-C4 -5°; C3-C4-N5-H17 159°; C2-C3-C6-C7 1°", "relative_energy_kj_per_mol": 12.85}

## CC/C(=C/OC(=O)[C@@H]1C[C@@H](C(=O)O)C[C@@H](OC)O1)c1ccccc1

{"conformer": "1", "shape": "C1-C2-C3-C4 115°; C3-C4-O5-C6 -119°; C4-O5-C6-O7 -2°; O5-C6-C8-C9 -45°; C9-C10-C11-O12 2°; C6 on C8 axial; C11 on C10 equatorial; O16 on C15 equatorial", "relative_energy_kj_per_mol": 0.00}
{"conformer": "2", "shape": "C1-C2-C3-C4 114°; C3-C4-O5-C6 99°; C4-O5-C6-O7 0°; O5-C6-C8-C9 150°; C9-C10-C11-O12 15°; C6 on C8 axial; C11 on C10 equatorial; O16 on C15 equatorial", "relative_energy_kj_per_mol": 1.05}
{"conformer": "3", "shape": "C1-C2-C3-C4 -1°; C3-C4-O5-C6 -164°; C4-O5-C6-O7 -1°; O5-C6-C8-C9 -49°; C9-C10-C11-O12 -4°; C6 on C8 axial; C11 on C10 equatorial; O16 on C15 equatorial", "relative_energy_kj_per_mol": 4.20}
{"conformer": "4", "shape": "C1-C2-C3-C4 116°; C3-C4-O5-C6 -165°; C4-O5-C6-O7 1°; O5-C6-C8-C9 -51°; C9-C10-C11-O12 -146°; C6 on C8 axial; C11 on C10 equatorial; O16 on C15 equatorial", "relative_energy_kj_per_mol": 8.13}

## CC/C(=C/OC(=O)[C@@H]1C[C@H](C(=O)O)C[C@@H](OC)O1)c1ccccc1

{"conformer": "1", "shape": "C1-C2-C3-C4 116°; C3-C4-O5-C6 175°; C4-O5-C6-O7 2°; O5-C6-C8-C9 175°; C9-C10-C11-O12 -7°; C6 on C8 equatorial; C11 on C10 equatorial; O16 on C15 axial", "relative_energy_kj_per_mol": 0.00}
{"conformer": "2", "shape": "C1-C2-C3-C4 3°; C3-C4-O5-C6 175°; C4-O5-C6-O7 4°; O5-C6-C8-C9 178°; C9-C10-C11-O12 -112°; C6 on C8 equatorial; C11 on C10 equatorial; O16 on C15 axial", "relative_energy_kj_per_mol": 1.68}
{"conformer": "3", "shape": "C1-C2-C3-C4 117°; C3-C4-O5-C6 176°; C4-O5-C6-O7 3°; O5-C6-C8-C9 176°; C9-C10-C11-O12 112°; C6 on C8 equatorial; C11 on C10 equatorial; O16 on C15 axial", "relative_energy_kj_per_mol": 2.73}
{"conformer": "4", "shape": "C1-C2-C3-C4 4°; C3-C4-O5-C6 174°; C4-O5-C6-O7 4°; O5-C6-C8-C9 177°; C9-C10-C11-O12 -6°; C6 on C8 equatorial; C11 on C10 equatorial; O16 on C15 axial", "relative_energy_kj_per_mol": 3.31}
{"conformer": "5", "shape": "C1-C2-C3-C4 89°; C3-C4-O5-C6 178°; C4-O5-C6-O7 -1°; O5-C6-C8-C9 83°; C9-C10-C11-O12 107°; C6 on C8 equatorial; C11 on C10 equatorial; O16 on C15 axial", "relative_energy_kj_per_mol": 13.20}